## Enthalpies of isomers of C12H9NO4, calculated (gas phase, 298.15 K, ±0.3 kcal/mol)

| isomer | relative enthalpy (kcal/mol) |
| --- | --- |
| C#C/C=C/C(=O)OCc1ccc([N+](=O)[O-])cc1 | 0.0 |
| C#C/C=C\C(=O)OCc1ccc([N+](=O)[O-])cc1 | 2.5 |